## Reaction thermochemistry (computed, isolated molecules, 298.15 K, ±0.03 eV)

reaction: type, ΔH (eV), Gibbs energy of reaction (eV)
CC(C)OC(=O)CO + water (O) ⇌ 2-propanol (CC(C)O) + O=C(O)CO: hydrolysis of the C(=O)-O bond, 0.219, 0.159
COCc1nc[nH]n1 + nitric acid (O[N+](=O)[O-]) ⇌ COCc1n[nH]c([N+](=O)[O-])n1 + water (O): nitration of the aromatic ring with nitric acid, -0.962, -0.905